# Calculated isomers of C8H13FOS (isolated molecules, 298.15 K, from a machine-learned potential, ±0.2 kcal/mol)

isomer                  ΔH relative to the lowest isomer listed (kcal/mol)
C=C[C@@H](CF)OC/C=C\SC  0.0
C=C[C@@H](CF)OC/C=C/SC  0.4